Computed reaction enthalpies from bond strengths (isolated molecules, 298.15 K, bond dissociation enthalpies in kcal/mol, ±0.5 kcal/mol)

CC(=O)CNCC1CC1 + ammonia, N → CC(=O)CNCN + cyclopropane, C1CC1
Broken: C-C in CC(=O)CNCC1CC1 91.4, N-H in ammonia, N 107.2
Formed: C-N in CC(=O)CNCN 81.7, C-H in cyclopropane, C1CC1 108.7
ΔH = 198.6 - 190.4 = 8.2 kcal/mol